Conformers (computed, isolated molecules, atoms numbered as in the SMILES, hydrogens last, ±0.4 kJ/mol)

**O[C@H](Br)CF**

| conformer | shape | relative energy (kJ/mol) |
| --- | --- | --- |
| 1 | H6-O1-C2-Br3 72°; O1-C2-C4-F5 53° | 0.0 |
| 2 | H6-O1-C2-Br3 -73°; O1-C2-C4-F5 -69° | 0.8 |
| 3 | H6-O1-C2-Br3 -60°; O1-C2-C4-F5 -174° | 4.5 |
| 4 | H6-O1-C2-Br3 162°; O1-C2-C4-F5 -58° | 9.3 |

9
O[C@H](Br)CF conformer 1, 0.0 kJ/mol
O 1.38 -0.15 0.76
C 0.34 0.55 0.19
Br -0.82 1.38 1.56
C -0.50 -0.32 -0.71
F -0.90 -1.44 0.00
H 1.02 -0.95 1.16
H 0.76 1.39 -0.36
H -1.38 0.21 -1.06
H 0.11 -0.67 -1.54

9
O[C@H](Br)CF conformer 2, 0.8 kJ/mol
O -0.94 0.97 0.66
C -0.25 -0.19 0.40
Br 1.03 -0.63 1.84
C 0.57 -0.01 -0.86
F -0.29 0.09 -1.93
H -1.58 0.81 1.35
H -0.90 -1.07 0.34
H 1.15 0.91 -0.78
H 1.22 -0.87 -1.01

9
O[C@H](Br)CF conformer 3, 4.5 kJ/mol
O 1.06 0.96 -0.50
C 0.45 -0.21 -0.08
Br 0.27 -1.49 -1.55
C -0.91 0.17 0.44
F -1.52 -0.93 1.00
H 1.93 0.76 -0.84
H 1.03 -0.75 0.67
H -1.53 0.56 -0.36
H -0.78 0.93 1.22

9
O[C@H](Br)CF conformer 4, 9.3 kJ/mol
O -0.04 0.04 -1.59
C 0.30 0.50 -0.32
Br 2.23 0.56 -0.20
C -0.19 -0.42 0.77
F -1.57 -0.52 0.63
H -0.96 -0.26 -1.54
H -0.03 1.53 -0.16
H 0.03 -0.02 1.76
H 0.24 -1.41 0.65

**O[C@H](Br)COC(F)(F)F**

| conformer | shape | relative energy (kJ/mol) |
| --- | --- | --- |
| 1 | H10-O1-C2-Br3 72°; O1-C2-C4-O5 54°; C2-C4-O5-C6 180°; C4-O5-C6-F7 60° | 0.0 |
| 2 | H10-O1-C2-Br3 -72°; O1-C2-C4-O5 -64°; C2-C4-O5-C6 -98°; C4-O5-C6-F7 -63° | 1.9 |
| 3 | H10-O1-C2-Br3 -72°; O1-C2-C4-O5 -70°; C2-C4-O5-C6 173°; C4-O5-C6-F7 58° | 2.1 |
| 4 | H10-O1-C2-Br3 -72°; O1-C2-C4-O5 -70°; C2-C4-O5-C6 166°; C4-O5-C6-F7 -63° | 2.2 |
| 5 | H10-O1-C2-Br3 168°; O1-C2-C4-O5 -61°; C2-C4-O5-C6 177°; C4-O5-C6-F7 -180° | 10.5 |

13
O[C@H](Br)COC(F)(F)F conformer 1, 0.0 kJ/mol
O 1.78 1.36 -0.51
C 1.64 0.00 -0.34
Br 1.64 -0.95 -2.08
C 0.39 -0.38 0.42
O -0.70 0.24 -0.27
C -1.91 0.01 0.26
F -2.01 0.45 1.52
F -2.22 -1.29 0.29
F -2.81 0.64 -0.47
H 0.96 1.70 -0.88
H 2.52 -0.37 0.17
H 0.46 0.04 1.43
H 0.26 -1.46 0.45

13
O[C@H](Br)COC(F)(F)F conformer 2, 1.9 kJ/mol
O 0.58 0.51 2.04
C -0.47 0.38 1.16
Br -2.15 -0.08 2.11
C -0.19 -0.77 0.23
O 0.96 -0.47 -0.58
C 0.69 -0.02 -1.81
F 0.03 -0.91 -2.56
F 1.82 0.27 -2.41
F -0.07 1.09 -1.79
H 0.48 1.33 2.54
H -0.71 1.30 0.63
H 0.08 -1.65 0.81
H -1.05 -0.99 -0.39

13
O[C@H](Br)COC(F)(F)F conformer 3, 2.1 kJ/mol
O -1.83 -0.29 1.11
C -1.34 0.68 0.27
Br -2.69 1.23 -1.07
C -0.18 0.12 -0.50
O 0.88 -0.04 0.46
C 1.97 -0.67 -0.01
F 2.50 -0.05 -1.07
F 1.71 -1.92 -0.40
F 2.87 -0.71 0.95
H -2.48 0.09 1.70
H -1.09 1.60 0.78
H 0.14 0.81 -1.28
H -0.45 -0.84 -0.93

13
O[C@H](Br)COC(F)(F)F conformer 4, 2.2 kJ/mol
O 0.21 1.22 1.72
C -0.53 0.10 1.43
Br -0.41 -1.26 2.86
C 0.02 -0.54 0.18
O -0.29 0.36 -0.89
C 0.37 0.12 -2.03
F 1.69 0.27 -1.90
F -0.06 0.97 -2.95
F 0.17 -1.12 -2.48
H -0.21 1.71 2.43
H -1.60 0.31 1.35
H 1.10 -0.65 0.28
H -0.45 -1.50 0.01

**O[C@H](CBr)OC(F)(F)F**

| conformer | shape | relative energy (kJ/mol) |
| --- | --- | --- |
| 1 | H10-O1-C2-C3 51°; O1-C2-C3-Br4 -56°; O1-C2-O5-C6 -86°; C2-O5-C6-F7 -62° | 0.0 |
| 2 | H10-O1-C2-C3 -175°; O1-C2-C3-Br4 173°; O1-C2-O5-C6 -93°; C2-O5-C6-F7 -67° | 2.0 |
| 3 | H10-O1-C2-C3 -168°; O1-C2-C3-Br4 69°; O1-C2-O5-C6 -92°; C2-O5-C6-F7 51° | 3.5 |
| 4 | H10-O1-C2-C3 63°; O1-C2-C3-Br4 171°; O1-C2-O5-C6 -92°; C2-O5-C6-F7 175° | 6.5 |

13
O[C@H](CBr)OC(F)(F)F conformer 1, 0.0 kJ/mol
O 1.08 1.27 -0.32
C 0.52 0.02 -0.19
C 0.39 -0.72 -1.50
Br -0.62 0.32 -2.79
O -0.80 0.08 0.37
C -0.87 0.10 1.71
F -0.36 -1.03 2.25
F -2.14 0.18 2.06
F -0.21 1.11 2.26
H 0.60 1.74 -1.01
H 1.17 -0.55 0.47
H 1.37 -0.88 -1.94
H -0.14 -1.66 -1.37

13
O[C@H](CBr)OC(F)(F)F conformer 2, 2.0 kJ/mol
O 1.42 0.13 1.03
C 0.29 -0.32 0.37
C 0.63 -1.68 -0.18
Br -0.93 -2.53 -0.94
O -0.01 0.53 -0.75
C -0.88 1.52 -0.49
F -2.11 1.08 -0.22
F -0.50 2.25 0.58
F -0.94 2.31 -1.54
H 1.22 0.96 1.47
H -0.58 -0.36 1.02
H 1.37 -1.58 -0.97
H 1.00 -2.31 0.61

13
O[C@H](CBr)OC(F)(F)F conformer 3, 3.5 kJ/mol
O -0.34 1.29 -1.04
C -0.31 0.07 -0.39
C -1.72 -0.37 -0.11
Br -2.62 -0.84 -1.75
O 0.30 0.20 0.91
C 1.62 -0.02 0.95
F 2.28 0.69 0.02
F 1.93 -1.30 0.72
F 2.08 0.31 2.14
H 0.53 1.49 -1.38
H 0.24 -0.68 -0.95
H -1.72 -1.26 0.52
H -2.27 0.43 0.36

13
O[C@H](CBr)OC(F)(F)F conformer 4, 6.5 kJ/mol
O -0.99 -1.43 0.47
C -0.16 -0.53 -0.20
C 1.18 -1.14 -0.51
Br 2.22 -0.01 -1.67
O 0.09 0.62 0.62
C -0.75 1.66 0.46
F -0.43 2.58 1.35
F -2.03 1.31 0.64
F -0.67 2.19 -0.76
H -0.58 -1.64 1.31
H -0.68 -0.23 -1.10
H 1.76 -1.28 0.41
H 1.04 -2.09 -1.02

**O[C@H](CBr)c1ccco1**

| conformer | shape | relative energy (kJ/mol) |
| --- | --- | --- |
| 1 | H10-O1-C2-C3 57°; O1-C2-C3-Br4 -61°; O1-C2-C5-C6 -7° | 0.0 |
| 2 | H10-O1-C2-C3 -54°; O1-C2-C3-Br4 64°; O1-C2-C5-C6 11° | 0.3 |
| 3 | H10-O1-C2-C3 82°; O1-C2-C3-Br4 172°; O1-C2-C5-C6 -117° | 4.2 |
| 4 | H10-O1-C2-C3 167°; O1-C2-C3-Br4 166°; O1-C2-C5-C6 115° | 7.2 |
| 5 | H10-O1-C2-C3 69°; O1-C2-C3-Br4 -63°; O1-C2-C5-C6 -147° | 8.4 |

16
O[C@H](CBr)c1ccco1 conformer 1, 0.0 kJ/mol
O -1.95 0.84 -0.81
C -1.29 0.23 0.27
C -1.07 1.19 1.42
Br 0.04 2.70 0.87
C -0.01 -0.40 -0.19
C 0.54 -0.60 -1.41
C 1.78 -1.27 -1.18
C 1.88 -1.43 0.16
O 0.80 -0.91 0.79
H -1.42 1.61 -1.08
H -1.97 -0.54 0.63
H -0.55 0.72 2.25
H -2.01 1.62 1.75
H 0.10 -0.31 -2.35
H 2.50 -1.59 -1.92
H 2.63 -1.87 0.80

16
O[C@H](CBr)c1ccco1 conformer 2, 0.3 kJ/mol
O -1.45 0.98 -1.25
C -1.10 -0.15 -0.48
C -1.79 -0.13 0.87
Br -3.72 -0.25 0.64
C 0.37 -0.09 -0.28
C 1.31 0.86 -0.50
C 2.55 0.31 -0.06
C 2.27 -0.93 0.40
O 0.94 -1.20 0.28
H -2.41 1.00 -1.31
H -1.36 -1.08 -1.00
H -1.50 -0.99 1.48
H -1.60 0.80 1.39
H 1.12 1.83 -0.94
H 3.52 0.77 -0.08
H 2.86 -1.72 0.83

16
O[C@H](CBr)c1ccco1 conformer 3, 4.2 kJ/mol
O 1.75 -1.53 0.13
C 1.24 -0.30 -0.38
C 1.97 0.84 0.32
Br 1.53 2.55 -0.47
C -0.24 -0.21 -0.24
C -1.27 -0.13 -1.12
C -2.46 -0.10 -0.33
C -2.07 -0.17 0.96
O -0.71 -0.24 1.04
H 1.30 -1.71 0.96
H 1.48 -0.28 -1.44
H 3.04 0.71 0.22
H 1.69 0.89 1.37
H -1.18 -0.09 -2.19
H -3.48 -0.03 -0.68
H -2.59 -0.18 1.89

16
O[C@H](CBr)c1ccco1 conformer 4, 7.2 kJ/mol
O 0.04 0.93 -2.07
C 0.74 0.64 -0.87
C 1.74 -0.42 -1.25
Br 3.09 -0.66 0.12
C -0.20 0.19 0.20
C -0.39 -0.96 0.89
C -1.52 -0.74 1.74
C -1.93 0.53 1.49
O -1.14 1.12 0.56
H -0.74 1.44 -1.85
H 1.27 1.54 -0.52
H 2.27 -0.11 -2.15
H 1.27 -1.38 -1.41
H 0.21 -1.85 0.82
H -1.96 -1.43 2.43
H -2.73 1.14 1.88

**O[C@H](CC(F)(F)F)Oc1ccccc1**

| conformer | shape | relative energy (kJ/mol) |
| --- | --- | --- |
| 1 | H15-O1-C2-C3 54°; O1-C2-C3-C4 57°; C2-C3-C4-F5 49°; O1-C2-O8-C9 -76°; C2-O8-C9-C10 -164° | 0.0 |
| 2 | H15-O1-C2-C3 67°; O1-C2-C3-C4 167°; C2-C3-C4-F5 -172°; O1-C2-O8-C9 -79°; C2-O8-C9-C10 19° | 0.0 |
| 3 | H15-O1-C2-C3 59°; O1-C2-C3-C4 -70°; C2-C3-C4-F5 -74°; O1-C2-O8-C9 -74°; C2-O8-C9-C10 12° | 1.1 |
| 4 | H15-O1-C2-C3 176°; O1-C2-C3-C4 167°; C2-C3-C4-F5 65°; O1-C2-O8-C9 -76°; C2-O8-C9-C10 -1° | 2.9 |
| 5 | H15-O1-C2-C3 -175°; O1-C2-C3-C4 168°; C2-C3-C4-F5 68°; O1-C2-O8-C9 -74°; C2-O8-C9-C10 -78° | 4.3 |

**O[C@H](CC(F)(F)F)c1ccc(Cl)cc1**

| conformer | shape | relative energy (kJ/mol) |
| --- | --- | --- |
| 1 | H15-O1-C2-C3 -59°; O1-C2-C3-C4 73°; C2-C3-C4-F5 -178°; O1-C2-C8-C9 22° | 0.0 |
| 2 | H15-O1-C2-C3 174°; O1-C2-C3-C4 171°; C2-C3-C4-F5 -54°; O1-C2-C8-C9 -131° | 2.0 |
| 3 | H15-O1-C2-C3 -64°; O1-C2-C3-C4 173°; C2-C3-C4-F5 -171°; O1-C2-C8-C9 -136° | 9.6 |
| 4 | H15-O1-C2-C3 53°; O1-C2-C3-C4 -71°; C2-C3-C4-F5 50°; O1-C2-C8-C9 9° | 9.8 |